Isomers (computed, isolated molecules, 298.15 K)

**C14H28N2O3S (±0.013 eV)**

isomer                                                   ΔH relative to the lowest isomer listed (eV)
CC(C)[C@@H]1CC[C@@]2(N(C)C)OCC[C@@H]2C[C@@H]1S(N)(=O)=O  0.222
CC(C)[C@@H]1CC[C@@]2(N(C)C)OCC[C@H]2C[C@@H]1S(N)(=O)=O   0.052
CC(C)[C@@H]1CC[C@@]2(N(C)C)OCC[C@H]2C[C@H]1S(N)(=O)=O    0.000
CC(C)[C@@H]1CC[C@]2(N(C)C)OCC[C@@H]2C[C@@H]1S(N)(=O)=O   0.081

**C13H14O4 (±0.012 eV)**

isomer                        ΔH relative to the lowest isomer listed (eV)
CC(=O)O/C=C\C(=O)OCCc1ccccc1  0.086
CC(=O)O/C=C/C(=O)OCCc1ccccc1  0.000

**C8H13NO4 (±0.01 eV)**

isomer                              ΔH relative to the lowest isomer listed (eV)
CC(=O)[C@@]1(C(=O)O)O[C@H]1NC(C)C   0.000
CC(=O)[C@@]1(C(=O)O)O[C@@H]1NC(C)C  0.069

**C8H14O (±0.008 eV)**

isomer                      ΔH relative to the lowest isomer listed (eV)
C=C(C)[C@@H]1O[C@@H]1C(C)C  0.020
C=C(C)[C@@H]1O[C@H]1C(C)C   0.000

**C5H6BrN3OS (±0.009 eV)**

isomer                 ΔH relative to the lowest isomer listed (eV)
CNc1cc(/C(Br)=N/O)ns1  0.000
CNc1cc(/C(Br)=N\O)ns1  0.100

**C8H12O2 (±0.009 eV)**

isomer               ΔH relative to the lowest isomer listed (eV)
C=C/C=C(\CO)C(=O)CC  0.000
C=C/C=C(/CO)C(=O)CC  0.124

**C10H9BrO (±0.01 eV)**

isomer                   ΔH relative to the lowest isomer listed (eV)
CC(=O)c1cccc(/C=C\Br)c1  0.037
CC(=O)c1cccc(/C=C/Br)c1  0.000

**C10H17NO (±0.02 eV)**

isomer                                 ΔH relative to the lowest isomer listed (eV)
C=C(CO/C=C/CN)C1CCC1                   1.545
C=C[C@@H](OC/C=C/CN)C(=C)C             1.396
C1CC[C@@H]2NC[C@@H]3OC[C@@H]3[C@H]2C1  0.000
C=CC[C@@H]1CC[C@@H](N(C)C)C1=O         0.225